Computed reaction enthalpies from bond strengths (isolated molecules, 298.15 K, bond dissociation enthalpies in kcal/mol, ±0.6 kcal/mol)

C#CCC(=O)CN(C)C + methane (C) -> ethylacetylene (C#CCC) + CN(C)CC=O; broken C-C in C#CCC(=O)CN(C)C 70.2, C-H in methane (C) 104.7; formed C-C in ethylacetylene (C#CCC) 78.9, C-H in CN(C)CC=O 87.7; ΔH 174.9 - 166.6 = 8.3 kcal/mol

CC(=O)c1cccc(C=CCBr)c1 + chloromethane (CCl) -> methane (C) + CC(=O)c1ccc(Cl)c(C=CCBr)c1; broken H-C in CC(=O)c1cccc(C=CCBr)c1 112.3, C-Cl in chloromethane (CCl) 83.6; formed H-C in methane (C) 104.7, C-Cl in CC(=O)c1ccc(Cl)c(C=CCBr)c1 95.9; ΔH 195.9 - 200.6 = -4.7 kcal/mol